Calculated isomers (isolated molecules, 298.15 K)

C12H13NO (±3 kJ/mol):

isomer                       relative enthalpy (kJ/mol)
CC(C)c1c[nH]c2cc(C=O)ccc12   0.0
CN(CO)c1ccc2ccccc2c1         35.3
C#CCNC(=O)CCc1ccccc1         151.1
CC#CCN(C=O)Cc1ccccc1         172.9
CC(=O)N[C@@H]1C=C1Cc1ccccc1  195.8
C#CC[C@@H](CC=O)Cc1ccncc1    219.7

C8H13NO (±0.8 kJ/mol):

isomer            relative enthalpy (kJ/mol)
C#CC/C(CCCO)=N\C  0.0
C#CC/C(CCCO)=N/C  6.0

C13H24N2O4S (±1.3 kJ/mol):

isomer                                               relative enthalpy (kJ/mol)
COC(=O)[C@@H]1[C@@H](C)NC[C@]1(CC1CCCC1)S(N)(=O)=O   0.0
COC(=O)[C@@H]1[C@@H](C)NC[C@@]1(CC1CCCC1)S(N)(=O)=O  5.8
COC(=O)[C@@H]1[C@H](C)NC[C@]1(CC1CCCC1)S(N)(=O)=O    13.4
COC(=O)[C@@H]1[C@H](C)NC[C@@]1(CC1CCCC1)S(N)(=O)=O   18.1

C14H26O3S2 (±3 kJ/mol):

isomer                                                relative enthalpy (kJ/mol)
C[C@@H](C1CCCCC1)[C@@H](S)[C@@H]1OCC[C@H]1S(C)(=O)=O  0.0
CCO[C@@]1(S[C@@]2(C(C)(C)C)CCCCO2)OCCS1               58.1

C14H22O4 (±3 kJ/mol):

isomer                                            relative enthalpy (kJ/mol)
O=C(O)[C@@H]1CCC[C@@H](C(=O)OC2CCCCC2)C1          0.0
COC(=O)[C@@]1(OC[C@@H]2CC[C@@H]3CC[C@@H]32)CCOC1  291.3

C9H7FN2O (±1 kJ/mol):

isomer                   relative enthalpy (kJ/mol)
N#C/C(Cc1ccc(F)cc1)=N\O  0.0
N#C/C(Cc1ccc(F)cc1)=N/O  0.8